Bond dissociation enthalpies of O=CCC=NCF, computed (gas phase, 298.15 K, machine-learned potential, ±1.8 kJ/mol)

{"bond": "C-C", "radicals_formed": "formyl radical ([CH]=O) + [CH2]C=NCF", "bond_dissociation_enthalpy_kj_per_mol": 298}
{"bond": "C-C", "radicals_formed": "[CH2]C=O + [CH]=NCF", "bond_dissociation_enthalpy_kj_per_mol": 355}
{"bond": "C-N", "radicals_formed": "[N]=CCC=O + [CH2]F", "bond_dissociation_enthalpy_kj_per_mol": 340}
{"bond": "C-F", "radicals_formed": "[CH2]N=CCC=O + fluorine atom ([F])", "bond_dissociation_enthalpy_kj_per_mol": 438}
{"bond": "C-H", "radicals_formed": "O=[C]CC=NCF + hydrogen atom ([H])", "bond_dissociation_enthalpy_kj_per_mol": 374}
{"bond": "C-H", "radicals_formed": "O=C[CH]C=NCF + hydrogen atom ([H])", "bond_dissociation_enthalpy_kj_per_mol": 356}
{"bond": "C-H", "radicals_formed": "O=CC[C]=NCF + hydrogen atom ([H])", "bond_dissociation_enthalpy_kj_per_mol": 417}
{"bond": "C-H", "radicals_formed": "O=CCC=N[CH]F + hydrogen atom ([H])", "bond_dissociation_enthalpy_kj_per_mol": 358}